Geometry and vibrations (computed, isolated molecules, Å, at the energy minimum)

CO[C@@H]1COC(=O)[C@@H]1[SiH3], C5H10O3Si

19
CO[C@@H]1COC(=O)[C@@H]1[SiH3] C5H10O3Si
C 0.4299 0.4076 0.3466
H -2.7220 0.2835 0.9107
Si -2.0922 -0.9859 0.5003
H -0.5403 2.3684 -2.0830
H 0.4529 1.2073 1.0918
C 0.0483 2.1488 -1.1981
C -0.2382 -0.8603 0.8483
O 0.2563 -3.1253 0.0910
H -2.3492 -1.2624 -0.9191
H -0.0904 -0.9709 1.9259
O -0.2807 0.8350 -0.7988
C 1.8343 -0.0825 -0.0066
H 2.2526 0.4248 -0.8714
C 0.5478 -1.9689 0.1827
H -2.6330 -2.0750 1.3324
H 2.5155 0.0124 0.8402
O 1.6978 -1.4675 -0.3372
H -0.1980 2.8655 -0.4100
H 1.1083 2.2453 -1.4457

Frequencies (harmonic, cm-1): 58, 104, 130, 157, 166, 196, 217, 321, 366, 437, 496, 559, 601, 672, 724, 798, 807, 861, 924, 940, 957, 973, 980, 1003, 1084, 1111, 1150, 1158, 1187, 1194, 1216, 1254, 1285, 1317, 1380, 1407, 1483, 1504, 1510, 1517, 1838, 2258, 2270, 2296, 3006, 3035, 3058, 3062, 3068, 3136, 3152
Zero-point energy: 3.991 eV
Entropy at 298.15 K (vibrations below 60 cm^-1 counted as 60): 408.3 J/(mol K)
Rotational constants (GHz): 1.728, 1.343, 0.848

COC[C@@H]1C(=O)OC[C@@H]1C(C)(C)C, C10H18O3

31
COC[C@@H]1C(=O)OC[C@@H]1C(C)(C)C C10H18O3
C -1.4135 -0.8673 0.9310
H 1.5559 2.4140 -2.1546
H -0.9021 2.1960 -2.2578
C 0.2792 1.7912 0.1537
H -0.7318 0.5669 -2.9163
H 2.5476 1.2805 -1.2433
H 1.1151 1.6431 0.8356
H -0.6368 1.6064 0.7078
H 0.7209 -1.0401 -1.8111
H 0.2800 2.8390 -0.1507
C 0.1387 -2.6494 0.2878
C 0.5450 -0.5899 -0.8272
C -1.2537 -0.1628 3.1471
H 2.6776 -0.9997 -0.4827
O -0.3392 -3.7037 0.5917
C -0.8169 1.1417 -1.9924
H -2.1303 -1.6374 1.2385
C -0.6017 -1.4188 -0.2269
H -1.7415 0.8473 -1.4953
C 1.7262 -1.0198 0.0405
H -1.3073 -1.7452 -0.9899
C 0.4015 0.9183 -1.0967
H -1.9803 0.0214 0.6321
C 1.6518 1.3688 -1.8592
H -1.8337 0.7449 2.9514
H 1.7983 0.7739 -2.7622
O -0.5438 -0.5670 1.9982
H -1.9335 -0.9504 3.4828
H 1.7923 -0.4485 0.9640
H -0.5240 0.0391 3.9252
O 1.4602 -2.3927 0.3787

Frequencies (harmonic, cm-1): 56, 71, 86, 129, 140, 173, 202, 221, 229, 258, 268, 294, 298, 301, 318, 355, 381, 431, 485, 515, 552, 658, 691, 772, 783, 828, 857, 945, 951, 960, 965, 1012, 1022, 1034, 1044, 1070, 1077, 1108, 1154, 1178, 1189, 1206, 1218, 1234, 1244, 1258, 1270, 1294, 1318, 1343, 1364, 1389, 1402, 1407, 1414, 1428, 1436, 1481, 1485, 1488, 1492, 1500, 1507, 1514, 1515, 1521, 1524, 1535, 1842, 2993, 2999, 3002, 3025, 3027, 3032, 3043, 3058, 3084, 3093, 3100, 3104, 3105, 3108, 3113, 3145, 3146, 3149
Zero-point energy: 7.440 eV
Entropy at 298.15 K (vibrations below 60 cm^-1 counted as 60): 485.8 J/(mol K)
Rotational constants (GHz): 1.040, 0.667, 0.524

COC[C@@H]1C(=O)OC[C@H]1C(C)(C)C, C10H18O3

31
COC[C@@H]1C(=O)OC[C@H]1C(C)(C)C C10H18O3
H -1.8031 -1.6337 1.1890
C -1.1651 0.4536 1.1779
H -2.8762 -0.5642 0.2883
H -2.4261 1.9318 2.1260
C 3.3472 0.0899 -2.2194
O -0.1096 -2.8453 -1.6471
H -1.0841 2.6231 1.2124
H 3.3250 0.7114 -3.1093
H 0.4767 1.0774 2.4555
C 1.9444 -0.8273 -0.5956
H 2.3682 -1.8186 -0.7909
C -1.8328 1.8291 1.2170
H -0.4475 1.0346 -2.1348
C -2.2388 -0.6338 1.1701
H 2.5030 -0.3632 0.2266
C -0.2562 -1.7022 -1.3209
C -0.2576 0.3654 -0.0678
H -0.9241 0.4503 3.3264
C -0.3074 0.3182 2.4369
H 0.4313 -1.5873 0.6764
H -2.0146 0.8606 -1.3152
C -1.0102 0.4575 -1.4044
H 3.9888 0.5580 -1.4668
O 2.0215 -0.0243 -1.7522
H 3.7583 -0.8908 -2.4729
H 0.4601 1.1861 -0.0111
H 0.1659 -0.6604 2.5108
H -2.5011 1.9878 0.3712
C 0.4839 -0.9669 -0.2165
H -2.8745 -0.5354 2.0508
O -1.1452 -0.8811 -1.9103

Frequencies (harmonic, cm-1): 46, 64, 79, 107, 117, 158, 207, 215, 226, 247, 265, 275, 281, 309, 328, 352, 394, 437, 467, 541, 564, 672, 722, 759, 774, 855, 875, 940, 951, 953, 961, 985, 1021, 1029, 1049, 1069, 1086, 1097, 1136, 1173, 1187, 1210, 1220, 1233, 1242, 1256, 1263, 1291, 1298, 1322, 1347, 1377, 1403, 1408, 1410, 1423, 1436, 1481, 1488, 1491, 1494, 1501, 1510, 1512, 1516, 1524, 1525, 1530, 1838, 2984, 3001, 3027, 3029, 3033, 3033, 3056, 3061, 3086, 3099, 3101, 3103, 3106, 3109, 3113, 3114, 3144, 3145
Zero-point energy: 7.431 eV
Entropy at 298.15 K (vibrations below 60 cm^-1 counted as 60): 492.1 J/(mol K)
Rotational constants (GHz): 1.138, 0.583, 0.499